# Computed bond lengths and angles of C[C@@H](C[C@@H](C)[C@H]1CCCCO1)c1cocn1 (gas phase, atoms numbered as in the SMILES, hydrogens last)

| bond | length (Å) |
| --- | --- |
| C1-C2 | 1.528 |
| C2-C3 | 1.528 |
| C3-C4 | 1.532 |
| C4-C5 | 1.525 |
| C4-C6 | 1.525 |
| C6-C7 | 1.523 |
| C7-C8 | 1.526 |
| C8-C9 | 1.524 |
| C9-C10 | 1.517 |
| C10-O11 | 1.418 |
| C2-C12 | 1.495 |
| C12:C13 | 1.353 |
| C13:O14 | 1.372 |
| O14:C15 | 1.348 |
| C15:N16 | 1.288 |
| O11-C6 | 1.427 |
| N16:C12 | 1.398 |
| C1-H17 | 1.088 |
| C1-H18 | 1.091 |
| C1-H19 | 1.090 |
| C2-H20 | 1.095 |
| C3-H21 | 1.093 |
| C3-H22 | 1.094 |
| C4-H23 | 1.093 |
| C5-H24 | 1.091 |
| C5-H25 | 1.091 |
| C5-H26 | 1.089 |
| C6-H27 | 1.101 |
| C7-H28 | 1.091 |
| C7-H29 | 1.092 |
| C8-H30 | 1.094 |
| C8-H31 | 1.090 |
| C9-H32 | 1.091 |
| C9-H33 | 1.092 |
| C10-H34 | 1.088 |
| C10-H35 | 1.098 |
| C13-H36 | 1.075 |
| C15-H37 | 1.075 |

| angle | value (degrees) |
| --- | --- |
| C1-C2-C3 | 110.8 |
| C1-C2-C12 | 109.7 |
| C3-C2-C12 | 111.6 |
| C2-C3-C4 | 114.2 |
| C3-C4-C5 | 111.4 |
| C3-C4-C6 | 112.2 |
| C5-C4-C6 | 111.2 |
| C4-C6-C7 | 115.1 |
| C4-C6-O11 | 106.7 |
| C7-C6-O11 | 110.3 |
| C6-C7-C8 | 110.4 |
| C7-C8-C9 | 109.8 |
| C8-C9-C10 | 109.6 |
| C9-C10-O11 | 111.6 |